# Computed conformers (isolated molecules, atoms numbered as in the SMILES, hydrogens last, machine-learned potential, ±0.4 kJ/mol)

## CC(C)[C@H]1CC[C@@H]1CO

| conformer | shape | relative energy (kJ/mol) |
| --- | --- | --- |
| 1 | C1-C2-C4-C5 -171°; C6-C7-C8-O9 67°; C7-C8-O9-H25 -57° | 0.0 |
| 2 | C1-C2-C4-C5 -171°; C6-C7-C8-O9 -55°; C7-C8-O9-H25 178° | 0.7 |
| 3 | C1-C2-C4-C5 -171°; C6-C7-C8-O9 -178°; C7-C8-O9-H25 62° | 1.3 |
| 4 | C1-C2-C4-C5 -169°; C6-C7-C8-O9 73°; C7-C8-O9-H25 -57° | 5.4 |
| 5 | C1-C2-C4-C5 66°; C6-C7-C8-O9 -174°; C7-C8-O9-H25 180° | 6.0 |

## CC(C)(/C(=C\CN[C@H]1CCCSC1)C(N)=O)c1ccncc1

| conformer | shape | relative energy (kJ/mol) |
| --- | --- | --- |
| 1 | C1-C2-C4-C5 -69°; C4-C5-C6-N7 -149°; C5-C6-N7-C8 74°; C6-N7-C8-C9 72°; C2-C4-C14-N15 129°; N7 on C8 equatorial | 0.0 |
| 2 | C1-C2-C4-C5 -128°; C4-C5-C6-N7 -73°; C5-C6-N7-C8 178°; C6-N7-C8-C9 55°; C2-C4-C14-N15 47°; N7 on C8 axial | 13.0 |
| 3 | C1-C2-C4-C5 -136°; C4-C5-C6-N7 109°; C5-C6-N7-C8 168°; C6-N7-C8-C9 52°; C2-C4-C14-N15 -135°; N7 on C8 axial | 18.7 |
| 4 | C1-C2-C4-C5 172°; C4-C5-C6-N7 139°; C5-C6-N7-C8 -79°; C6-N7-C8-C9 164°; C2-C4-C14-N15 -117° | 25.2 |
| 5 | C1-C2-C4-C5 -37°; C4-C5-C6-N7 -160°; C5-C6-N7-C8 71°; C6-N7-C8-C9 69°; C2-C4-C14-N15 36°; N7 on C8 equatorial | 27.0 |

## Nc1ccc([C@H]2CN2)cc1

| conformer | shape | relative energy (kJ/mol) |
| --- | --- | --- |
| 1 | H11-N1-C2-C3 27°; C4-C5-C6-C7 126° | 0.0 |
| 2 | H11-N1-C2-C3 -28°; C4-C5-C6-C7 -151° | 5.4 |

## C=CCC(=O)/N=C/C#CC

| conformer | shape | relative energy (kJ/mol) |
| --- | --- | --- |
| 1 | C1-C2-C3-C4 128°; C2-C3-C4-O5 14°; C3-C4-N6-C7 140° | 0.0 |
| 2 | C1-C2-C3-C4 -129°; C2-C3-C4-O5 -14°; C3-C4-N6-C7 -140° | 0.0 |
| 3 | C1-C2-C3-C4 -117°; C2-C3-C4-O5 131°; C3-C4-N6-C7 139° | 0.5 |
| 4 | C1-C2-C3-C4 -116°; C2-C3-C4-O5 111°; C3-C4-N6-C7 -142° | 2.0 |

19
C=CCC(=O)/N=C/C#CC conformer 1, 0.0 kJ/mol
C -1.428 4.120 -0.310
C -1.733 2.945 -0.857
C -0.735 1.857 -1.080
C -1.168 0.529 -0.509
O -2.292 0.276 -0.148
N -0.123 -0.433 -0.515
C -0.066 -1.168 0.530
C 0.897 -2.209 0.664
C 1.691 -3.104 0.833
C 2.658 -4.179 1.008
H -0.420 4.347 0.011
H -2.178 4.884 -0.170
H -2.751 2.734 -1.157
H -0.575 1.679 -2.148
H 0.243 2.114 -0.671
H -0.761 -1.023 1.358
H 2.267 -4.944 1.675
H 3.579 -3.789 1.436
H 2.894 -4.639 0.051

19
C=CCC(=O)/N=C/C#CC conformer 2, 0.0 kJ/mol
C 2.530 1.683 -3.159
C 1.296 1.868 -2.694
C 0.913 1.652 -1.267
C -0.294 0.762 -1.105
O -1.044 0.460 -2.002
N -0.512 0.378 0.245
C -0.873 -0.839 0.403
C -1.178 -1.373 1.688
C -1.452 -1.889 2.746
C -1.785 -2.486 4.032
H 3.331 1.353 -2.511
H 2.769 1.856 -4.197
H 0.506 2.185 -3.362
H 1.736 1.238 -0.684
H 0.648 2.598 -0.782
H -0.966 -1.514 -0.449
H -2.840 -2.753 4.060
H -1.585 -1.789 4.842
H -1.201 -3.389 4.196

19
C=CCC(=O)/N=C/C#CC conformer 3, 0.5 kJ/mol
C -2.138 -2.488 -1.678
C -2.014 -1.405 -0.914
C -2.291 -0.014 -1.402
C -1.059 0.858 -1.379
O -0.694 1.529 -2.315
N -0.402 0.874 -0.120
C 0.875 0.830 -0.180
C 1.688 0.893 0.988
C 2.436 0.948 1.935
C 3.321 1.026 3.089
H -2.457 -2.415 -2.710
H -1.929 -3.474 -1.290
H -1.688 -1.501 0.114
H -3.023 0.465 -0.747
H -2.679 -0.019 -2.417
H 1.389 0.748 -1.139
H 2.754 0.955 4.015
H 4.051 0.219 3.065
H 3.859 1.972 3.085

19
C=CCC(=O)/N=C/C#CC conformer 4, 2.0 kJ/mol
C -1.208 1.018 -3.857
C -0.799 1.080 -2.592
C 0.646 0.999 -2.189
C 0.902 -0.229 -1.349
O 1.551 -1.177 -1.719
N 0.237 -0.188 -0.091
C 0.909 -0.679 0.882
C 0.377 -0.761 2.200
C -0.017 -0.870 3.337
C -0.514 -1.002 4.700
H -0.505 0.909 -4.672
H -2.258 1.076 -4.108
H -1.516 1.177 -1.788
H 1.292 0.953 -3.062
H 0.906 1.874 -1.588
H 1.919 -1.060 0.729
H -0.501 -2.047 5.003
H -1.534 -0.632 4.776
H 0.113 -0.441 5.389

## C=CCC(=O)/N=C\C#CC

| conformer | shape | relative energy (kJ/mol) |
| --- | --- | --- |
| 1 | C1-C2-C3-C4 128°; C2-C3-C4-O5 12°; C3-C4-N6-C7 97° | 0.0 |
| 2 | C1-C2-C3-C4 -126°; C2-C3-C4-O5 -11°; C3-C4-N6-C7 -94° | 0.0 |
| 3 | C1-C2-C3-C4 -129°; C2-C3-C4-O5 -9°; C3-C4-N6-C7 94° | 0.9 |
| 4 | C1-C2-C3-C4 -129°; C2-C3-C4-O5 -7°; C3-C4-N6-C7 94° | 1.0 |
| 5 | C1-C2-C3-C4 -114°; C2-C3-C4-O5 -109°; C3-C4-N6-C7 -106° | 1.5 |

19
C=CCC(=O)/N=C\C#CC conformer 1, 0.0 kJ/mol
C -2.480 -1.284 -0.768
C -1.280 -1.823 -0.976
C -0.126 -1.063 -1.542
C 1.120 -1.175 -0.691
O 1.265 -1.963 0.210
N 2.169 -0.333 -1.122
C 2.324 0.796 -0.548
C 1.491 1.296 0.502
C 0.767 1.685 1.389
C -0.104 2.128 2.469
H -2.677 -0.245 -0.998
H -3.293 -1.868 -0.363
H -1.098 -2.859 -0.725
H 0.146 -1.439 -2.533
H -0.369 -0.007 -1.668
H 3.142 1.426 -0.881
H -0.948 2.688 2.071
H 0.439 2.770 3.159
H -0.488 1.270 3.017

19
C=CCC(=O)/N=C\C#CC conformer 2, 0.0 kJ/mol
C 0.683 -0.243 2.753
C 0.725 -1.281 1.920
C 1.287 -1.204 0.538
C 0.312 -1.687 -0.513
O -0.718 -2.266 -0.277
N 0.770 -1.494 -1.835
C 0.419 -0.437 -2.459
C -0.394 0.602 -1.903
C -1.070 1.462 -1.390
C -1.894 2.483 -0.756
H 1.059 0.728 2.460
H 0.273 -0.339 3.747
H 0.330 -2.240 2.227
H 2.180 -1.829 0.439
H 1.592 -0.186 0.290
H 0.767 -0.311 -3.478
H -1.290 3.090 -0.084
H -2.341 3.135 -1.502
H -2.688 2.017 -0.176

19
C=CCC(=O)/N=C\C#CC conformer 3, 0.9 kJ/mol
C 1.074 3.001 -1.971
C 0.836 2.122 -1.000
C -0.129 0.989 -1.136
C -1.117 0.913 0.007
O -1.053 1.568 1.016
N -2.191 0.031 -0.242
C -2.117 -1.178 0.159
C -0.998 -1.751 0.845
C -0.049 -2.236 1.414
C 1.100 -2.804 2.107
H 0.561 2.941 -2.922
H 1.783 3.804 -1.838
H 1.345 2.210 -0.050
H -0.680 1.042 -2.075
H 0.395 0.026 -1.137
H -2.962 -1.828 -0.038
H 1.951 -2.875 1.433
H 0.870 -3.800 2.479
H 1.382 -2.175 2.949

19
C=CCC(=O)/N=C\C#CC conformer 4, 1.0 kJ/mol
C 2.628 1.002 2.469
C 1.551 0.511 1.861
C 1.115 0.928 0.495
C -0.341 1.336 0.437
O -1.123 1.222 1.346
N -0.702 1.944 -0.785
C -1.202 1.229 -1.716
C -1.420 -0.184 -1.644
C -1.599 -1.378 -1.584
C -1.821 -2.816 -1.502
H 2.916 0.669 3.455
H 3.247 1.753 1.996
H 0.934 -0.225 2.360
H 1.221 0.104 -0.220
H 1.723 1.749 0.113
H -1.481 1.726 -2.639
H -1.350 -3.225 -0.611
H -2.887 -3.029 -1.456
H -1.408 -3.316 -2.375